**Vibrations (computed, gas phase, harmonic)**

FC(F)[C@H]1CNCC[C@H]1OC(F)(F)F, C7H10F5NO

Frequencies (harmonic, cm-1): 23, 57, 60, 94, 137, 172, 212, 252, 264, 311, 349, 367, 449, 455, 491, 508, 555, 620, 636, 658, 692, 768, 787, 814, 879, 891, 916, 951, 978, 1028, 1048, 1077, 1082, 1132, 1148, 1178, 1187, 1188, 1233, 1251, 1281, 1298, 1322, 1333, 1359, 1361, 1377, 1394, 1405, 1421, 1429, 1447, 1490, 1497, 1504, 1515, 3025, 3036, 3058, 3060, 3068, 3104, 3115, 3117, 3128, 3549
Zero-point energy: 115.2 kcal/mol
Entropy at 298.15 K (vibrations below 60 cm^-1 counted as 60): 469.3 J/(mol K)
Rotational constants (GHz): 1.026, 0.473, 0.391

FC(F)[C@H]1CNCS1, C4H7F2NS

Frequencies (harmonic, cm-1): 79, 107, 197, 223, 328, 359, 478, 518, 572, 677, 751, 808, 840, 883, 938, 988, 1020, 1073, 1092, 1144, 1163, 1182, 1206, 1282, 1325, 1339, 1359, 1397, 1418, 1493, 1503, 1512, 3068, 3082, 3095, 3115, 3132, 3154, 3540
Zero-point energy: 73.5 kcal/mol
Entropy at 298.15 K (vibrations below 60 cm^-1 counted as 60): 363.3 J/(mol K)
Rotational constants (GHz): 2.912, 1.324, 1.182

FC(F)[C@H]1COCC[C@H]2CCCC[C@@H]21, C11H18F2O

Frequencies (harmonic, cm-1): 51, 62, 100, 133, 187, 201, 226, 256, 278, 326, 334, 371, 400, 403, 445, 501, 508, 542, 553, 605, 711, 787, 823, 860, 866, 894, 904, 923, 950, 972, 994, 1008, 1042, 1056, 1073, 1084, 1107, 1123, 1134, 1140, 1157, 1172, 1180, 1200, 1234, 1250, 1257, 1279, 1296, 1303, 1314, 1330, 1333, 1351, 1373, 1375, 1381, 1390, 1392, 1396, 1398, 1403, 1412, 1432, 1438, 1485, 1489, 1494, 1496, 1507, 1514, 1527, 2989, 2998, 3001, 3010, 3016, 3020, 3024, 3031, 3038, 3049, 3062, 3068, 3075, 3076, 3081, 3094, 3109, 3126
Zero-point energy: 177.8 kcal/mol
Entropy at 298.15 K (vibrations below 60 cm^-1 counted as 60): 463.0 J/(mol K)
Rotational constants (GHz): 0.879, 0.559, 0.390

FC(F)[C@H]1CS[C@H]2OC[C@H](OCc3n[nH]c4c3CC4)[C@H]21, C13H16F2N2O2S

Frequencies (harmonic, cm-1): 22, 37, 50, 74, 77, 87, 130, 138, 154, 174, 197, 218, 275, 280, 293, 321, 375, 402, 426, 468, 479, 486, 506, 515, 562, 647, 654, 670, 689, 692, 738, 761, 762, 796, 799, 841, 867, 883, 921, 938, 974, 984, 996, 1008, 1044, 1052, 1064, 1082, 1087, 1093, 1098, 1114, 1118, 1127, 1151, 1159, 1176, 1182, 1188, 1212, 1227, 1244, 1250, 1254, 1274, 1282, 1304, 1326, 1329, 1336, 1350, 1358, 1380, 1389, 1397, 1416, 1435, 1455, 1473, 1483, 1496, 1499, 1502, 1515, 1524, 1598, 3026, 3034, 3045, 3060, 3061, 3076, 3082, 3103, 3110, 3121, 3130, 3132, 3133, 3135, 3146, 3682
Zero-point energy: 180.8 kcal/mol
Entropy at 298.15 K (vibrations below 60 cm^-1 counted as 60): 564.9 J/(mol K)
Rotational constants (GHz): 0.548, 0.238, 0.198

FC(F)[C@H]1CS[C@H]2OC[C@@H](OCc3n[nH]c4c3CC4)[C@H]21, C13H16F2N2O2S

Frequencies (harmonic, cm-1): 8, 28, 33, 53, 62, 82, 126, 137, 148, 170, 207, 214, 252, 274, 297, 313, 348, 384, 400, 439, 470, 480, 503, 547, 570, 651, 665, 670, 677, 722, 744, 754, 762, 797, 822, 849, 873, 884, 911, 945, 968, 985, 998, 1021, 1041, 1051, 1064, 1081, 1085, 1096, 1102, 1109, 1117, 1137, 1152, 1178, 1180, 1187, 1190, 1214, 1231, 1245, 1251, 1254, 1260, 1291, 1305, 1324, 1326, 1336, 1339, 1364, 1375, 1390, 1408, 1410, 1437, 1440, 1476, 1486, 1491, 1506, 1517, 1525, 1531, 1601, 2986, 2994, 3025, 3053, 3054, 3065, 3069, 3076, 3083, 3093, 3121, 3127, 3136, 3145, 3160, 3687
Zero-point energy: 180.4 kcal/mol
Entropy at 298.15 K (vibrations below 60 cm^-1 counted as 60): 572.6 J/(mol K)
Rotational constants (GHz): 0.447, 0.228, 0.192

FC(F)[C@H]1CSC[C@](CCCc2nnns2)(C(F)(F)F)C1, C11H14F5N3S2

Frequencies (harmonic, cm-1): 16, 20, 30, 58, 62, 72, 99, 104, 126, 160, 185, 205, 222, 235, 266, 274, 281, 301, 318, 333, 364, 391, 414, 432, 478, 520, 539, 550, 564, 570, 596, 619, 658, 669, 683, 734, 760, 774, 785, 815, 844, 855, 880, 901, 932, 967, 1016, 1041, 1054, 1062, 1072, 1104, 1110, 1114, 1135, 1150, 1155, 1167, 1171, 1207, 1212, 1231, 1250, 1263, 1266, 1286, 1287, 1300, 1333, 1341, 1354, 1370, 1394, 1396, 1398, 1411, 1433, 1440, 1463, 1466, 1472, 1485, 1489, 1495, 1504, 3014, 3021, 3041, 3045, 3046, 3071, 3074, 3085, 3089, 3092, 3107, 3122, 3126, 3133
Zero-point energy: 162.4 kcal/mol
Entropy at 298.15 K (vibrations below 60 cm^-1 counted as 60): 614.5 J/(mol K)
Rotational constants (GHz): 0.376, 0.136, 0.123